**Conformers of C[Si](C)(C)CC(=O)O/N=C\CN (calculated, isolated molecules, atoms numbered as in the SMILES, hydrogens last, from a machine-learned potential, ±0.1 kcal/mol)**

conformer	shape	energy above the lowest (kcal/mol)
1	C1-Si2-C5-C6 -58°; Si2-C5-C6-O7 -85°; C5-C6-O8-N9 7°; C6-O8-N9-C10 -178°; N9-C10-C11-N12 -67°	0.00
2	C1-Si2-C5-C6 62°; Si2-C5-C6-O7 -83°; C5-C6-O8-N9 -175°; C6-O8-N9-C10 -177°; N9-C10-C11-N12 -70°	0.07
3	C1-Si2-C5-C6 -50°; Si2-C5-C6-O7 -84°; C5-C6-O8-N9 1°; C6-O8-N9-C10 -179°; N9-C10-C11-N12 70°	0.19
4	C1-Si2-C5-C6 -174°; Si2-C5-C6-O7 -85°; C5-C6-O8-N9 6°; C6-O8-N9-C10 -175°; N9-C10-C11-N12 -73°	0.27
5	C1-Si2-C5-C6 3°; Si2-C5-C6-O7 99°; C5-C6-O8-N9 3°; C6-O8-N9-C10 177°; N9-C10-C11-N12 -70°	0.28